**Calculated bonds broken and formed (isolated molecules, 298.15 K, bond dissociation enthalpies in kJ/mol, ±2 kJ/mol)**

CS(=O)C1=CCC1 + water (O) -> CS(=O)C1=C(O)CC1 + hydrogen ([H][H]): ΔH 29.8 kJ/mol
  broken: C-H in CS(=O)C1=CCC1 474.0, O-H in water (O) 496.4
  formed: C-O in CS(=O)C1=C(O)CC1 505.2, H-H in hydrogen ([H][H]) 435.4

CS(=O)C1C=CC1 + chlorine (ClCl) -> O=S(CCl)C1C=CC1 + hydrogen chloride (Cl): ΔH -106.3 kJ/mol
  broken: C-H in CS(=O)C1C=CC1 422.6, Cl-Cl in chlorine (ClCl) 242.0
  formed: C-Cl in O=S(CCl)C1C=CC1 339.8, H-Cl in hydrogen chloride (Cl) 431.1

CSC1C=C(CC(C)=O)C1 + ammonia (N) -> CC(=O)CC1=CC(N)C1 + methanethiol (CS): ΔH 35.3 kJ/mol
  broken: C-S in CSC1C=C(CC(C)=O)C1 276.1, N-H in ammonia (N) 448.6
  formed: C-N in CC(=O)CC1=CC(N)C1 329.1, S-H in methanethiol (CS) 360.3